Electron affinities of radicals (calculated, gas phase, 298.15 K, ±3 kJ/mol)

radical: anion, electron affinity (kJ/mol)
CC(C)[C](NC(=O)c1ccccc1)C(=O)O: CC(C)[C-](NC(=O)c1ccccc1)C(=O)O, 175
CC(C)C([N]C(=O)c1ccccc1)C(=O)O: CC(C)C([N-]C(=O)c1ccccc1)C(=O)O, 371
CC(C)C(NC(=O)c1ccccc1)C([O])=O: CC(C)C(NC(=O)c1ccccc1)C(=O)[O-], 395